# Reaction thermochemistry, calculated (isolated molecules, 298.15 K, ±0.7 kcal/mol)

reaction: type | reaction enthalpy (kcal/mol) | Gibbs energy of reaction (kcal/mol)
CC(C)(C)CC(=O)C(O)C=O + methane, C = CCC(C)(C)C + O=CC(O)C=O: exchange of groups with methane | 11.5 | 8.7
CC(C)(C)CC(=O)C(O)C=O + methane, C = CC(=O)CC(C)(C)C + O=CCO: exchange of groups with methane | 4.8 | 1.9
CC(C)C(O)C(=O)CC#N + hydrogen, [H][H] = CC(C)C(O)C(O)CC#N: hydrogenation of the C=O bond | -18.2 | -9.4
CC(C)C(O)C(=O)CC#N = CC(C)C(=O)C(=O)CC#N + hydrogen, [H][H]: loss of hydrogen from the alcohol | 19.0 | 9.5
CC(C)C(O)C(=O)CC(C)(C)C + methane, C = ethane, CC + CCC(O)C(=O)CC(C)(C)C: exchange of groups with methane | 4.4 | 3.2
CC(C)C(O)C(=O)CC(C)(C)C + methylamine, CN = CN=C(CC(C)(C)C)C(O)C(C)C + water, O: imine formation with methylamine | 0.8 | 2.7
CC(C)CC(=O)C(O)C1CO1 + hydrogen cyanide, C#N = CC(C)CC(O)(C#N)C(O)C1CO1: addition of hydrogen cyanide to the carbonyl group | -8.9 | 2.8
CC(C)CC(=O)C(O)C1CO1 + chlorine, ClCl = CC(C)CC(=O)C(O)C1(Cl)CO1 + hydrogen chloride, Cl: chlorination of a saturated carbon | -31.2 | -30.2